Reaction enthalpies from bond strengths, computed (gas phase, 298.15 K, bond dissociation enthalpies in kJ/mol, ±2 kJ/mol):

N=C(C=O)Cc1ccccc1 + O -> O=CO + N=CCc1ccccc1: ΔH -16.5 kJ/mol
  broken: C-C in N=C(C=O)Cc1ccccc1 348.0, O-H in O 496.4
  formed: C-O in O=CO 456.8, C-H in N=CCc1ccccc1 404.1